## Computed bonds broken and formed (isolated molecules, 298.15 K, bond dissociation enthalpies in kcal/mol, ±0.7 kcal/mol)

O=S(=O)(Nc1cccc2c1CNCO2)c1cccnc1 + CCl (chloromethane) → C (methane) + O=S(=O)(Nc1cccc2c1CNC(Cl)O2)c1cccnc1: ΔH -9.0 kcal/mol
  broken: H-C in O=S(=O)(Nc1cccc2c1CNCO2)c1cccnc1 95.1, C-Cl in CCl (chloromethane) 83.6
  formed: H-C in C (methane) 104.7, C-Cl in O=S(=O)(Nc1cccc2c1CNC(Cl)O2)c1cccnc1 83.0